A distorted molecule: computed positions (Å), relaxed positions (Å), forces (kcal/mol/Å, ±0.2) and work on the way back, half of force times distance (kcal/mol); atoms in the order of the SMILES, hydrogens last

O=C(O)[C@@H](F)CCCl:

atom x y z x0 y0 z0 Fx Fy Fz work
O1 -1.611 -0.349 -2.305 -1.526 -0.441 -2.341 -78.4 55.0 -480.4 2.8
C2 -1.398 -0.499 -1.303 -1.376 -0.489 -1.155 80.9 -34.8 555.2 41.8
O3 -2.454 -0.376 -0.255 -2.383 -0.415 -0.262 515.9 -96.8 242.9 19.4
C4 0.008 -0.585 -0.360 -0.052 -0.622 -0.433 -94.8 -125.1 -159.7 11.0
F5 0.841 -1.035 -1.385 0.924 -0.902 -1.359 29.0 6.6 3.0 1.7
C6 0.328 0.589 0.193 0.307 0.657 0.300 41.9 114.8 136.1 10.7
C7 1.655 0.385 1.152 1.635 0.551 1.019 54.0 381.1 -419.3 59.0
Cl8 1.587 -0.526 2.197 1.562 -0.654 2.338 -24.1 -319.0 360.0 46.1
H9 -3.104 -0.261 -0.605 -3.197 -0.321 -0.772 -493.0 86.3 -264.5 42.4
H10 -0.113 -1.433 0.258 -0.110 -1.459 0.264 -5.6 -12.8 26.3 0.2
H11 -0.468 0.853 0.940 -0.487 0.897 1.006 9.8 -8.1 -14.4 -0.7
H12 0.437 1.483 -0.384 0.375 1.466 -0.431 7.1 2.0 -20.1 0.2
H13 1.940 1.494 1.401 1.903 1.497 1.479 -16.8 -36.1 2.3 0.3
H14 2.483 0.282 0.321 2.426 0.235 0.348 -25.8 -13.1 32.6 1.5

Sum of the work: 236.4 kcal/mol. Energy above the relaxed shape: 189.5 kcal/mol